# Calculated reaction energies (isolated molecules, 298.15 K, ±2 to 5 kJ/mol)

reaction	type	ΔH (kJ/mol)
O=C(OCC1CC1)c1cc(C(F)(F)F)ccc1[N+](=O)[O-] + water, O = O=C(OCC1CC1)c1cccc(C(F)(F)F)c1 + nitric acid, O[N+](=O)[O-]	reverse of the nitration of the aromatic ring with nitric acid	94
O=C(OCC1(Cl)CC1)c1cccc(C(F)(F)F)c1 + hydrogen chloride, Cl = O=C(OCC1CC1)c1cccc(C(F)(F)F)c1 + chlorine, ClCl	reverse of the chlorination of a saturated carbon	122
O=C(OCC1CC1)c1cc(C(F)(F)F)ccc1Cl + hydrogen chloride, Cl = O=C(OCC1CC1)c1cccc(C(F)(F)F)c1 + chlorine, ClCl	reverse of the chlorination of the aromatic ring	98
O=C(O)c1cccc(C(F)(F)F)c1 + hydroxymethylcyclopropane, OCC1CC1 = O=C(OCC1CC1)c1cccc(C(F)(F)F)c1 + water, O	reverse of the hydrolysis of the C(=O)-O bond	-20
O=C(OCC1CC1)c1ccc(Cl)c(C(F)(F)F)c1 + hydrogen chloride, Cl = O=C(OCC1CC1)c1cccc(C(F)(F)F)c1 + chlorine, ClCl	reverse of the chlorination of the aromatic ring	109
CC(C)COC(=O)c1cccc(C(F)(F)F)c1 = O=C(OCC1CC1)c1cccc(C(F)(F)F)c1 + hydrogen, [H][H]	reverse of the opening of the three-membered ring with hydrogen	159
Cc1cccc(C(=O)OCC2CC2)c1 + fluoroform, FC(F)F = O=C(OCC1CC1)c1cccc(C(F)(F)F)c1 + methane, C	reverse of the exchange of groups with methane	-20
methylcyclopropane, CC1CC1 + COC(=O)c1cccc(C(F)(F)F)c1 = O=C(OCC1CC1)c1cccc(C(F)(F)F)c1 + methane, C	reverse of the exchange of groups with methane	-24
C=CC(F)(F)F + hydrogen chloride, Cl = FC(F)(F)CCCl	reverse of the loss of hydrogen chloride	-69
CCCCl + fluoroform, FC(F)F = FC(F)(F)CCCl + methane, C	reverse of the exchange of groups with methane	-33
FC(F)(F)CC(Cl)Cl + hydrogen chloride, Cl = FC(F)(F)CCCl + chlorine, ClCl	reverse of the chlorination of a saturated carbon	101
FC(F)(F)C(Cl)CCl + hydrogen chloride, Cl = FC(F)(F)CCCl + chlorine, ClCl	reverse of the chlorination of a saturated carbon	98
OCCC(F)(F)F + hydrogen chloride, Cl = FC(F)(F)CCCl + water, O	reverse of the exchange of chlorine for hydroxyl	-20
CC(F)(F)F + chloroethane, CCCl = FC(F)(F)CCCl + methane, C	reverse of the exchange of groups with methane	1
CC(C1CCCCC1)C1CCc2ccc(Cl)cc2C1OC(F)(F)F + hydrogen chloride, Cl = CC(C1CCCCC1)C1CCc2ccccc2C1OC(F)(F)F + chlorine, ClCl	reverse of the chlorination of the aromatic ring	125
CC(C1CCCCC1)C1CCc2cc([N+](=O)[O-])ccc2C1OC(F)(F)F + water, O = CC(C1CCCCC1)C1CCc2ccccc2C1OC(F)(F)F + nitric acid, O[N+](=O)[O-]	reverse of the nitration of the aromatic ring with nitric acid	116
ethane, CC + FC(F)(F)OC1c2ccccc2CCC1CC1CCCCC1 = CC(C1CCCCC1)C1CCc2ccccc2C1OC(F)(F)F + methane, C	reverse of the exchange of groups with methane	-4
CC(C1CCCCC1)C1CCc2ccccc2C1(Cl)OC(F)(F)F + hydrogen chloride, Cl = CC(C1CCCCC1)C1CCc2ccccc2C1OC(F)(F)F + chlorine, ClCl	reverse of the chlorination of a saturated carbon	93
methylcyclohexane, CC1CCCCC1 + CCC1CCc2ccccc2C1OC(F)(F)F = CC(C1CCCCC1)C1CCc2ccccc2C1OC(F)(F)F + methane, C	reverse of the exchange of groups with methane	-1
CC(C1CCCCC1)C1CCc2cc(Cl)ccc2C1OC(F)(F)F + hydrogen chloride, Cl = CC(C1CCCCC1)C1CCc2ccccc2C1OC(F)(F)F + chlorine, ClCl	reverse of the chlorination of the aromatic ring	121
CC(C1CCCCC1)C1CCc2cccc([N+](=O)[O-])c2C1OC(F)(F)F + water, O = CC(C1CCCCC1)C1CCc2ccccc2C1OC(F)(F)F + nitric acid, O[N+](=O)[O-]	reverse of the nitration of the aromatic ring with nitric acid	105
CC(C1CCCCC1)C1CC(Cl)c2ccccc2C1OC(F)(F)F + hydrogen chloride, Cl = CC(C1CCCCC1)C1CCc2ccccc2C1OC(F)(F)F + chlorine, ClCl	reverse of the chlorination of a saturated carbon	122
CC=CC=[N+]=[N-] + methanethiol, CS = [N-]=[N+]=CC=CCS + methane, C	reverse of the exchange of groups with methane	-16
C=CC=[N+]=[N-] + CCS = [N-]=[N+]=CC=CCS + methane, C	reverse of the exchange of groups with methane	-20
[N-]=[N+]=CCC(O)CS = [N-]=[N+]=CC=CCS + water, O	reverse of the addition of water to the C=C bond	26
[N-]=[N+]=CC1CC=CCC1CS = [N-]=[N+]=CC=CCS + 1,3-butadiene, C=CC=C	reverse of the Diels-Alder reaction with 1,3-butadiene	146
[N-]=[N+]=CCC(Br)CS = [N-]=[N+]=CC=CCS + hydrogen bromide, Br	reverse of the addition of hydrogen bromide to the C=C bond	54
[N-]=[N+]=CC=CC(S)Cl + hydrogen chloride, Cl = [N-]=[N+]=CC=CCS + chlorine, ClCl	reverse of the chlorination of a saturated carbon	114
[N-]=[N+]=CC(Cl)CCS = [N-]=[N+]=CC=CCS + hydrogen chloride, Cl	reverse of the addition of hydrogen chloride to the C=C bond	43
[N-]=[N+]=CC(Br)C(Br)CS = [N-]=[N+]=CC=CCS + bromine, BrBr	reverse of the addition of bromine to the C=C bond	103
C=C(C)CO + CCCOC(=O)O = C=C(C)COC(=O)OCCC + water, O	reverse of the hydrolysis of the C(=O)-O bond	-15
CCCOC(=O)OCC(C)CCl = C=C(C)COC(=O)OCCC + hydrogen chloride, Cl	reverse of the addition of hydrogen chloride to the C=C bond	60
CCCOC(=O)OCC(C)(Br)CBr = C=C(C)COC(=O)OCCC + bromine, BrBr	reverse of the addition of bromine to the C=C bond	123
CCCOC(=O)OCC(C)(C)O = C=C(C)COC(=O)OCCC + water, O	reverse of the addition of water to the C=C bond	62
CCCOC(=O)OCC(C)C = C=C(C)COC(=O)OCCC + hydrogen, [H][H]	reverse of the hydrogenation of the C=C bond	125
C=C(C)COC(=O)O + 1-propanol, CCCO = C=C(C)COC(=O)OCCC + water, O	reverse of the hydrolysis of the C(=O)-O bond	-20
C=C(C)COC(=O)OCCCCl + hydrogen chloride, Cl = C=C(C)COC(=O)OCCC + chlorine, ClCl	reverse of the chlorination of a saturated carbon	120
CCCOC(=O)OCC1(C)CC=CCC1 = C=C(C)COC(=O)OCCC + 1,3-butadiene, C=CC=C	reverse of the Diels-Alder reaction with 1,3-butadiene	167
ethane, CC + NC1COC(OC=O)C1 = CC(=O)OC1CC(N)CO1 + methane, C	reverse of the exchange of groups with methane	-44
CC(=O)OC1(Cl)CC(N)CO1 + hydrogen chloride, Cl = CC(=O)OC1CC(N)CO1 + chlorine, ClCl	reverse of the chlorination of a saturated carbon	122
acetic acid, CC(=O)O + NC1COC(O)C1 = CC(=O)OC1CC(N)CO1 + water, O	reverse of the hydrolysis of the C(=O)-O bond	3
NC1COC(OC(=O)CCl)C1 + hydrogen chloride, Cl = CC(=O)OC1CC(N)CO1 + chlorine, ClCl	reverse of the chlorination of a saturated carbon	98
CC(C)(C)C=CCBr + water, O = CC(C)(C)CC(O)CBr	reverse of the loss of water	-41
isobutane, CC(C)C + CCC(O)CBr = CC(C)(C)CC(O)CBr + methane, C	reverse of the exchange of groups with methane	-13
neopentane, CC(C)(C)C + CC(O)CBr = CC(C)(C)CC(O)CBr + methane, C	reverse of the exchange of groups with methane	-1
CC(C)(C)CC=CBr + water, O = CC(C)(C)CC(O)CBr	reverse of the loss of water	-46
CC(C)(C)CC(O)(Cl)CBr + hydrogen chloride, Cl = CC(C)(C)CC(O)CBr + chlorine, ClCl	reverse of the chlorination of a saturated carbon	129
CC(C)(C)CC(O)CCl + hydrogen bromide, Br = CC(C)(C)CC(O)CBr + hydrogen chloride, Cl	reverse of the exchange of bromine for chlorine	-9
CC(C)(C)CC(O)CN + hydrogen bromide, Br = CC(C)(C)CC(O)CBr + ammonia, N	reverse of the exchange of bromine for amino	-17
CC(C)(C)CC(=O)CBr + hydrogen, [H][H] = CC(C)(C)CC(O)CBr	reverse of the loss of hydrogen from the alcohol	-71
2-hydroxypyridine, Oc1ccccn1 + carbon dioxide, O=C=O = O=C(O)c1ccnc(O)c1	reverse of the loss of carbon dioxide	25
O=C(O)c1cc(O)nc([N+](=O)[O-])c1 + water, O = O=C(O)c1ccnc(O)c1 + nitric acid, O[N+](=O)[O-]	reverse of the nitration of the aromatic ring with nitric acid	113
Cc1ccnc(O)c1 + formic acid, O=CO = O=C(O)c1ccnc(O)c1 + methane, C	reverse of the exchange of groups with methane	-30
O=C(O)c1cc(O)ncc1[N+](=O)[O-] + water, O = O=C(O)c1ccnc(O)c1 + nitric acid, O[N+](=O)[O-]	reverse of the nitration of the aromatic ring with nitric acid	91
COC(=O)c1ccnc(O)c1 + water, O = O=C(O)c1ccnc(O)c1 + methanol, CO	reverse of the esterification with methanol	22
O=C(O)c1cc(O)ncc1Cl + hydrogen chloride, Cl = O=C(O)c1ccnc(O)c1 + chlorine, ClCl	reverse of the chlorination of the aromatic ring	95
CNC(=O)c1ccnc(O)c1 + water, O = O=C(O)c1ccnc(O)c1 + methylamine, CN	reverse of the condensation of the acid with methylamine	28
O=C(O)c1cc(O)nc(Cl)c1 + hydrogen chloride, Cl = O=C(O)c1ccnc(O)c1 + chlorine, ClCl	reverse of the chlorination of the aromatic ring	124
O=C1OC(Cl)C(C(=O)O)C1c1ccco1 + hydrogen chloride, Cl = O=C(O)C1COC(=O)C1c1ccco1 + chlorine, ClCl	reverse of the chlorination of a saturated carbon	123
O=C(O)C1COC(=O)C1c1occc1Cl + hydrogen chloride, Cl = O=C(O)C1COC(=O)C1c1ccco1 + chlorine, ClCl	reverse of the chlorination of the aromatic ring	109
CC1COC(=O)C1c1ccco1 + formic acid, O=CO = O=C(O)C1COC(=O)C1c1ccco1 + methane, C	reverse of the exchange of groups with methane	-28
O=C1OCCC1c1ccco1 + carbon dioxide, O=C=O = O=C(O)C1COC(=O)C1c1ccco1	reverse of the loss of carbon dioxide	31
CNC(=O)C1COC(=O)C1c1ccco1 + water, O = O=C(O)C1COC(=O)C1c1ccco1 + methylamine, CN	reverse of the condensation of the acid with methylamine	36
O=C(O)C1COC(=O)C1c1cc([N+](=O)[O-])co1 + water, O = O=C(O)C1COC(=O)C1c1ccco1 + nitric acid, O[N+](=O)[O-]	reverse of the nitration of the aromatic ring with nitric acid	110
O=C(O)C1COC(=O)C1c1cc(Cl)co1 + hydrogen chloride, Cl = O=C(O)C1COC(=O)C1c1ccco1 + chlorine, ClCl	reverse of the chlorination of the aromatic ring	107
COC(=O)C1COC(=O)C1c1ccco1 + water, O = O=C(O)C1COC(=O)C1c1ccco1 + methanol, CO	reverse of the esterification with methanol	24
OC(Cl)c1cocc1C(F)(F)F + hydrogen chloride, Cl = OCc1cocc1C(F)(F)F + chlorine, ClCl	reverse of the chlorination of a saturated carbon	131
O=[N+]([O-])c1occ(CO)c1C(F)(F)F + water, O = OCc1cocc1C(F)(F)F + nitric acid, O[N+](=O)[O-]	reverse of the nitration of the aromatic ring with nitric acid	80
O=Cc1cocc1C(F)(F)F + hydrogen, [H][H] = OCc1cocc1C(F)(F)F	reverse of the loss of hydrogen from the alcohol	-71
OCc1coc(Cl)c1C(F)(F)F + hydrogen chloride, Cl = OCc1cocc1C(F)(F)F + chlorine, ClCl	reverse of the chlorination of the aromatic ring	100
Cc1cocc1CO + fluoroform, FC(F)F = OCc1cocc1C(F)(F)F + methane, C	reverse of the exchange of groups with methane	-18
O=[N+]([O-])c1occ(C(F)(F)F)c1CO + water, O = OCc1cocc1C(F)(F)F + nitric acid, O[N+](=O)[O-]	reverse of the nitration of the aromatic ring with nitric acid	91
methanol, CO + Cc1cocc1C(F)(F)F = OCc1cocc1C(F)(F)F + methane, C	reverse of the exchange of groups with methane	-16
OCc1c(C(F)(F)F)coc1Cl + hydrogen chloride, Cl = OCc1cocc1C(F)(F)F + chlorine, ClCl	reverse of the chlorination of the aromatic ring	106
COCO + O=C(O)NCBr = COCOC(=O)NCBr + water, O	reverse of the hydrolysis of the C(=O)-O bond	-2
COCOC(=O)NCN + hydrogen bromide, Br = COCOC(=O)NCBr + ammonia, N	reverse of the exchange of bromine for amino	-4
O=C(NCBr)OCOCCl + hydrogen chloride, Cl = COCOC(=O)NCBr + chlorine, ClCl	reverse of the chlorination of a saturated carbon	127
COC(Cl)OC(=O)NCBr + hydrogen chloride, Cl = COCOC(=O)NCBr + chlorine, ClCl	reverse of the chlorination of a saturated carbon	128
COCOC(=O)NCCl + hydrogen bromide, Br = COCOC(=O)NCBr + hydrogen chloride, Cl	reverse of the exchange of bromine for chlorine	-4
COCOC(=O)O + NCBr = COCOC(=O)NCBr + water, O	reverse of the hydrolysis of the C(=O)-N bond	-16